Proton affinities of NC=CC=CCCO (computed, isolated molecules, 298.15 K, machine-learned potential, ±0.5 kcal/mol)

ion formed,atom,proton affinity (kcal/mol)
[NH3+]C=CC=CCCO,N,217.9